**Computed enthalpies of homolysis (isolated molecules, 298.15 K, machine-learned potential, ±2 kJ/mol)**

C=Cc1ccnc(N(C)C)c1

bond: radicals formed | enthalpy of homolysis (kJ/mol)
- C-C: [CH]=C + CN(C)c1c[c]ccn1 | 482.6
- C-N: C=Cc1c[c]ncc1 + C[N]C | 402.7
- C-N: C=Cc1ccnc([N]C)c1 + [CH3] | 309.5
- C-H: [CH]=Cc1ccnc(N(C)C)c1 + [H] | 464.9
- C-H: C=[C]c1ccnc(N(C)C)c1 + [H] | 436.8
- C-H: C=Cc1[c]cnc(N(C)C)c1 + [H] | 477.5
- C-H: C=Cc1c[c]nc(N(C)C)c1 + [H] | 447.5
- C-H: [CH2]N(C)c1cc(C=C)ccn1 + [H] | 379.3
- C-H: C=Cc1[c]c(N(C)C)ncc1 + [H] | 465.1

C=Cc1ccnc(NC(C)=O)c1

- C-C: [CH]=C + CC(=O)Nc1c[c]ccn1 | 485.8
- C-N: C=Cc1c[c]ncc1 + CC([NH])=O | 465.8
- C-N: C=Cc1ccnc([NH])c1 + C[C]=O | 366.6
- C-C: C=Cc1ccnc(N[C]=O)c1 + [CH3] | 370.8
- C-H: [CH]=Cc1ccnc(NC(C)=O)c1 + [H] | 464.9
- C-H: C=[C]c1ccnc(NC(C)=O)c1 + [H] | 436.3
- C-H: C=Cc1[c]cnc(NC(C)=O)c1 + [H] | 476.7
- C-H: C=Cc1c[c]nc(NC(C)=O)c1 + [H] | 452.2
- N-H: C=Cc1ccnc([N]C(C)=O)c1 + [H] | 438.8
- C-H: [CH2]C(=O)Nc1cc(C=C)ccn1 + [H] | 409.6
- C-H: C=Cc1[c]c(NC(C)=O)ncc1 + [H] | 474.4

C=Cc1ccnc(OC(C)=O)c1

- C-C: [CH]=C + CC(=O)Oc1c[c]ccn1 | 485.7
- C-O: C=Cc1c[c]ncc1 + CC([O])=O | 411.9
- C-O: C=Cc1ccnc([O])c1 + C[C]=O | 336.6
- C-C: C=Cc1ccnc(O[C]=O)c1 + [CH3] | 385.6
- C-H: [CH]=Cc1ccnc(OC(C)=O)c1 + [H] | 464.9
- C-H: C=[C]c1ccnc(OC(C)=O)c1 + [H] | 434.7
- C-H: C=Cc1[c]cnc(OC(C)=O)c1 + [H] | 476.1
- C-H: C=Cc1c[c]nc(OC(C)=O)c1 + [H] | 453.6
- C-H: [CH2]C(=O)Oc1cc(C=C)ccn1 + [H] | 412.3
- C-H: C=Cc1[c]c(OC(C)=O)ncc1 + [H] | 473.0

C=Cc1ccnc(OC)c1

- C-C: [CH]=C + COc1c[c]ccn1 | 485.0
- C-O: C=Cc1c[c]ncc1 + C[O] | 438.2
- C-O: C=Cc1ccnc([O])c1 + [CH3] | 308.8
- C-H: [CH]=Cc1ccnc(OC)c1 + [H] | 464.8
- C-H: C=[C]c1ccnc(OC)c1 + [H] | 437.1
- C-H: C=Cc1[c]cnc(OC)c1 + [H] | 477.5
- C-H: C=Cc1c[c]nc(OC)c1 + [H] | 453.1
- C-H: [CH2]Oc1cc(C=C)ccn1 + [H] | 411.5
- C-H: C=Cc1[c]c(OC)ncc1 + [H] | 479.7

C=Cc1ccnc(S)c1

- C-C: [CH]=C + Sc1c[c]ccn1 | 484.4
- C-S: C=Cc1c[c]ncc1 + [SH] | 356.4
- C-H: [CH]=Cc1ccnc(S)c1 + [H] | 465.0
- C-H: C=[C]c1ccnc(S)c1 + [H] | 435.3
- C-H: C=Cc1[c]cnc(S)c1 + [H] | 475.6
- C-H: C=Cc1c[c]nc(S)c1 + [H] | 452.5
- S-H: C=Cc1ccnc([S])c1 + [H] | 361.1
- C-H: C=Cc1[c]c(S)ncc1 + [H] | 473.8

CC(=O)Nc1cc(-c2ccccc2)ccn1

- C-C: [CH3] + O=[C]Nc1cc(-c2ccccc2)ccn1 | 370.6
- C-N: C[C]=O + [NH]c1cc(-c2ccccc2)ccn1 | 367.0
- C-N: CC([NH])=O + [c]1cc(-c2ccccc2)ccn1 | 465.7
- C-C: CC(=O)Nc1c[c]ccn1 + [c]1ccccc1 | 494.8
- C-H: [CH2]C(=O)Nc1cc(-c2ccccc2)ccn1 + [H] | 409.5
- N-H: CC(=O)[N]c1cc(-c2ccccc2)ccn1 + [H] | 428.4
- C-H: CC(=O)Nc1[c]c(-c2ccccc2)ccn1 + [H] | 474.7
- C-H: CC(=O)Nc1cc(-c2[c]cccc2)ccn1 + [H] | 470.2
- C-H: CC(=O)Nc1cc(-c2c[c]ccc2)ccn1 + [H] | 471.5
- C-H: CC(=O)Nc1cc(-c2cc[c]cc2)ccn1 + [H] | 472.7
- C-H: CC(=O)Nc1cc(-c2ccccc2)[c]cn1 + [H] | 477.2
- C-H: CC(=O)Nc1cc(-c2ccccc2)c[c]n1 + [H] | 452.3

CC(=O)Nc1cc(C(=O)O)ccn1

- C-C: [CH3] + O=[C]Nc1cc(C(=O)O)ccn1 | 372.0
- C-N: C[C]=O + [NH]c1cc(C(=O)O)ccn1 | 366.4
- C-N: CC([NH])=O + O=C(O)c1c[c]ncc1 | 464.7
- C-C: CC(=O)Nc1c[c]ccn1 + O=[C]O | 437.5
- C-O: CC(=O)Nc1cc([C]=O)ccn1 + [OH] | 460.8
- C-H: [CH2]C(=O)Nc1cc(C(=O)O)ccn1 + [H] | 411.9
- N-H: CC(=O)[N]c1cc(C(=O)O)ccn1 + [H] | 440.0
- C-H: CC(=O)Nc1[c]c(C(=O)O)ccn1 + [H] | 482.2
- O-H: CC(=O)Nc1cc(C([O])=O)ccn1 + [H] | 461.2
- C-H: CC(=O)Nc1cc(C(=O)O)[c]cn1 + [H] | 485.6
- C-H: CC(=O)Nc1cc(C(=O)O)c[c]n1 + [H] | 454.5

CC(=O)Nc1cc(C(C)(C)C)ccn1

- C-C: [CH3] + CC(C)(C)c1ccnc(N[C]=O)c1 | 370.2
- C-N: C[C]=O + CC(C)(C)c1ccnc([NH])c1 | 366.2
- C-N: CC([NH])=O + CC(C)(C)c1c[c]ncc1 | 465.2
- C-C: CC(=O)Nc1c[c]ccn1 + C[C](C)C | 416.2
- C-C: C[C](C)c1ccnc(NC(C)=O)c1 + [CH3] | 319.2
- C-H: [CH2]C(=O)Nc1cc(C(C)(C)C)ccn1 + [H] | 409.6
- N-H: CC(=O)[N]c1cc(C(C)(C)C)ccn1 + [H] | 437.2
- C-H: CC(=O)Nc1[c]c(C(C)(C)C)ccn1 + [H] | 471.6
- C-H: [CH2]C(C)(C)c1ccnc(NC(C)=O)c1 + [H] | 429.1
- C-H: CC(=O)Nc1cc(C(C)(C)C)[c]cn1 + [H] | 473.7
- C-H: CC(=O)Nc1cc(C(C)(C)C)c[c]n1 + [H] | 451.0